# Bond lengths and angles, computed (isolated molecules, atoms numbered as in the SMILES, hydrogens last)

## C[C@@]12CC[C@@]1(O)CO[C@]2(Cl)Sc1cccc2ccncc12

bond: length (Å)
C1-C2: 1.535
C2-C3: 1.556
C3-C4: 1.575
C4-C5: 1.550
C5-O6: 1.421
C5-C7: 1.508
C7-O8: 1.475
O8-C9: 1.425
C9-Cl10: 1.796
C9-S11: 1.835
S11-C12: 1.771
C12:C13: 1.375
C13:C14: 1.411
C14:C15: 1.370
C15:C16: 1.416
C16:C17: 1.414
C17:C18: 1.367
C18:N19: 1.360
N19:C20: 1.313
C20:C21: 1.421
C5-C2: 1.543
C21:C12: 1.425
C9-C2: 1.532
C21:C16: 1.415
C1-H22: 1.086
C1-H23: 1.089
C1-H24: 1.086
C3-H25: 1.085
C3-H26: 1.087
C4-H27: 1.083
C4-H28: 1.085
O6-H29: 0.965
C7-H30: 1.087
C7-H31: 1.085
C13-H32: 1.080
C14-H33: 1.081
C15-H34: 1.082
C17-H35: 1.081
C18-H36: 1.081
C20-H37: 1.082

angle: value (degrees)
C1-C2-C3: 107.1
C1-C2-C5: 112.8
C1-C2-C9: 107.9
C3-C2-C5: 86.7
C3-C2-C9: 138.3
C5-C2-C9: 99.9
C2-C3-C4: 86.2
C3-C4-C5: 85.8
C4-C5-O6: 100.9
C4-C5-C7: 143.4
C4-C5-C2: 87.5
O6-C5-C7: 108.2
O6-C5-C2: 114.6
C7-C5-C2: 99.8

## CCc1cocc1C(=O)OC

bond: length (Å)
C1-C2: 1.527
C2-C3: 1.495
C3:C4: 1.354
C4:O5: 1.369
O5:C6: 1.345
C6:C7: 1.361
C7-C8: 1.464
C8=O9: 1.208
C8-O10: 1.346
O10-C11: 1.431
C7:C3: 1.443
C1-H12: 1.088
C1-H13: 1.090
C1-H14: 1.089
C2-H15: 1.089
C2-H16: 1.091
C4-H17: 1.074
C6-H18: 1.074
C11-H19: 1.084
C11-H20: 1.087
C11-H21: 1.087

angle: value (degrees)
C1-C2-C3: 112.5
C2-C3-C4: 126.9
C2-C3-C7: 128.3
C4-C3-C7: 104.7
C3-C4-O5: 111.5
C4-O5-C6: 106.6
O5-C6-C7: 110.6
C6-C7-C8: 126.1
C6-C7-C3: 106.6
C8-C7-C3: 127.3
C7-C8-O9: 124.9
C7-C8-O10: 111.8
O9-C8-O10: 123.3
C8-O10-C11: 114.2